## Enthalpies of isomers, calculated (gas phase, 298.15 K)

### C13H20N2O2S2 (±0.3 kcal/mol)

isomer	enthalpy above the lowest of these (kcal/mol)
O=S(=O)(Nc1ccsc1)[C@H]1CCC[C@@H]2CCCN[C@@H]21	0.1
O=S(=O)(Nc1ccsc1)[C@H]1CCC[C@H]2CCCN[C@@H]21	0.0
O=S(=O)(Nc1ccsc1)[C@H]1CCC[C@@H]2CCCN[C@H]21	0.9
O=S(=O)(Nc1ccsc1)[C@H]1CCC[C@H]2CCCN[C@H]21	1.7

### C7H15F2N3 (±0.2 kcal/mol)

isomer	enthalpy above the lowest of these (kcal/mol)
CN[C@H]1N[C@](N)(C(F)F)C[C@H]1C	1.6
CN[C@H]1N[C@](N)(C(F)F)C[C@@H]1C	0.0
CN[C@H]1N[C@@](N)(C(F)F)C[C@@H]1C	0.3
CN[C@H]1N[C@@](N)(C(F)F)C[C@H]1C	1.1

### C18H23N2O2P (±1 kcal/mol)

isomer	enthalpy above the lowest of these (kcal/mol)
CCOc1ccccc1C(=O)NNc1ccc(C)cc1P(C)C	13.2
CNc1cc(P(C)C)ccc1[C@H](O)c1nccc(C)c1C(C)=O	0.0
C=CC[P@](C)c1nc(OC)cn1COc1cccc2c1CCC2	29.0